Calculated bond dissociation enthalpies of OB(O)C(Cl)Cl (isolated molecules, 298.15 K, ±1.8 kJ/mol)

bond: radicals formed; bond dissociation enthalpy (kJ/mol)
B-O: hydroxyl radical ([OH]) + O[B]C(Cl)Cl; 628
O-H: [O]B(O)C(Cl)Cl + hydrogen atom ([H]); 490
C-B: O[B]O + Cl[CH]Cl; 415
C-H: OB(O)[C](Cl)Cl + hydrogen atom ([H]); 365
C-Cl: OB(O)[CH]Cl + chlorine atom ([Cl]); 299